Conformers of COc1ccc(CC(=O)SC[N+](=O)[O-])cc1 (computed, isolated molecules, atoms numbered as in the SMILES, hydrogens last, machine-learned potential, ±0.4 kJ/mol):

conformer: shape | energy above the lowest (kJ/mol)
1: C1-O2-C3-C4 -180°; C5-C6-C7-C8 124°; C6-C7-C8-O9 101°; C7-C8-S10-C11 174°; C8-S10-C11-N12 -85° | 0.0
2: C1-O2-C3-C4 0°; C5-C6-C7-C8 -51°; C6-C7-C8-O9 109°; C7-C8-S10-C11 175°; C8-S10-C11-N12 -85° | 0.1
3: C1-O2-C3-C4 0°; C5-C6-C7-C8 49°; C6-C7-C8-O9 -114°; C7-C8-S10-C11 -174°; C8-S10-C11-N12 82° | 0.2
4: C1-O2-C3-C4 -179°; C5-C6-C7-C8 -67°; C6-C7-C8-O9 96°; C7-C8-S10-C11 177°; C8-S10-C11-N12 82° | 0.5
5: C1-O2-C3-C4 -179°; C5-C6-C7-C8 -58°; C6-C7-C8-O9 104°; C7-C8-S10-C11 174°; C8-S10-C11-N12 -85° | 0.6